Computed conformers of C1C[C@@H]2[C@H](C1)[C@@H]2C1CC1 (gas phase, atoms numbered as in the SMILES, hydrogens last, machine-learned potential, ±0.4 kJ/mol)

conformer	shape	energy above the lowest (kJ/mol)
1	C4-C6-C7-C8 52°	0.0
2	C4-C6-C7-C8 108°	1.8
3	C4-C6-C7-C8 121°	2.1
4	C4-C6-C7-C8 -81°	30.0